Relaxed molecules, computed positions (Å). Atoms in no particular order

atom,x (Å),y (Å),z (Å)
H1,-1.716,2.115,2.090
H2,1.603,0.224,-1.665
H3,1.026,-3.050,-1.981
H4,-0.662,-2.800,-1.485
C5,-0.651,0.187,2.363
C6,0.919,2.180,-1.901
H7,-1.099,-1.348,0.222
H8,-0.218,0.552,3.295
C9,-0.111,-0.870,0.172
C10,-0.276,0.446,-0.599
C11,-1.000,1.464,0.242
C12,0.303,-2.311,-1.650
C13,-1.170,1.344,1.561
H14,-1.491,-0.453,2.652
C15,0.378,-0.622,1.585
H16,-0.880,0.259,-1.491
H17,-1.388,2.334,-0.272
C18,1.084,0.981,-1.080
H19,0.569,-1.581,2.063
O20,0.799,-1.757,-0.450
H21,1.718,1.231,-0.230
H22,0.182,-1.560,-2.435
N23,0.752,3.119,-2.554
H24,1.328,-0.084,1.548

Bonds of each atom but hydrogen, with their lengths:
C5: H8 1.091, C13 1.500, H14 1.095, C15 1.523
C6: C18 1.462, N23 1.156
C9: H7 1.099, C10 1.534, C15 1.516, O20 1.415
C10: C9 1.534, C11 1.506, H16 1.093, C18 1.539
C11: C10 1.506, C13 1.335, H17 1.082
C12: H3 1.086, H4 1.094, O20 1.412, H22 1.093
C13: H1 1.083, C5 1.500, C11 1.335
C15: C5 1.523, C9 1.516, H19 1.088, H24 1.092
C18: H2 1.088, C6 1.462, C10 1.539, H21 1.089
O20: C9 1.415, C12 1.412
N23: C6 1.156

Double bond: C11=C13
Triple bond: C6#N23

SMILES: CO[C@H]1CCC=C[C@H]1CC#N

Atoms in the order of the SMILES: C12, O20, C9, C15, C5, C13, C11, C10, C18, C6, N23


atom,x (Å),y (Å),z (Å)
H1,1.031,1.063,2.194
N2,0.156,0.786,0.304
Cl3,-0.389,-1.404,1.744
H4,-1.236,-1.702,-0.981
C5,-0.111,-0.433,0.280
C6,0.260,1.503,1.561
H7,-0.684,1.461,2.106
H8,0.910,-0.138,-2.202
H9,0.510,2.539,1.359
N10,-0.013,-0.550,-2.214
C11,-0.239,-1.261,-0.977
H12,-0.655,0.229,-2.277
H13,0.460,-2.093,-0.895

Bonds of each atom but hydrogen, with their lengths:
N2: C5 1.248, C6 1.451
Cl3: C5 1.779
C5: N2 1.248, Cl3 1.779, C11 1.511
C6: H1 1.090, N2 1.451, H7 1.091, H9 1.085
N10: H8 1.011, C11 1.445, H12 1.011
C11: H4 1.090, C5 1.511, N10 1.445, H13 1.090

Double bond: N2=C5

N2=C5 Z: C6 and Cl3 on the same side

SMILES: C/N=C(\Cl)CN

Atoms in the order of the SMILES: C6, N2, C5, Cl3, C11, N10


atom,x (Å),y (Å),z (Å)
H1,1.696,-0.479,0.170
H2,-0.332,-1.895,0.893
H3,-1.389,0.844,1.828
C4,0.382,1.075,-3.166
H5,0.732,2.042,-3.511
C6,0.693,-0.060,0.289
H7,-2.162,-0.772,2.141
H8,0.834,0.951,0.675
C9,-1.253,-0.216,1.978
H10,-0.080,-1.522,3.348
C11,-0.008,-0.663,2.699
H12,-0.693,0.948,-3.258
H13,0.682,0.099,3.030
F14,0.993,0.105,-3.909
O15,-0.836,-0.577,-1.508
O16,0.787,0.961,-1.833
C17,-0.144,-0.883,1.221
C18,0.098,0.043,-1.088

Bonds of each atom but hydrogen, with their lengths:
C4: H5 1.085, H12 1.086, F14 1.366, O16 1.398
C6: H1 1.093, H8 1.091, C17 1.499, C18 1.504
C9: H3 1.079, H7 1.078, C11 1.507, C17 1.499
C11: C9 1.507, H10 1.079, H13 1.080, C17 1.500
F14: C4 1.366
O15: C18 1.197
O16: C4 1.398, C18 1.368
C17: H2 1.080, C6 1.499, C9 1.499, C11 1.500
C18: C6 1.504, O15 1.197, O16 1.368

Double bond: O15=C18

SMILES: O=C(CC1CC1)OCF

Atoms in the order of the SMILES: O15, C18, C6, C17, C9, C11, O16, C4, F14


atom,x (Å),y (Å),z (Å)
H1,-1.527,-1.352,-0.828
H2,1.787,0.992,0.063
H3,-0.249,0.798,-1.426
Cl4,-0.076,1.936,1.138
C5,0.023,-0.009,-0.744
H6,-1.818,-0.070,0.142
H7,0.643,-0.728,-1.278
O8,1.131,-0.419,1.331
H9,0.332,-0.969,1.366
C10,0.859,0.542,0.397
N11,-1.108,-0.723,-0.161

Bonds of each atom but hydrogen, with their lengths:
Cl4: C10 1.835
C5: H3 1.091, H7 1.089, C10 1.518, N11 1.459
O8: H9 0.971, C10 1.367
C10: H2 1.084, Cl4 1.835, C5 1.518, O8 1.367
N11: H1 1.008, C5 1.459, H6 1.011

C10 [C@H]: H2, O8, Cl4 anticlockwise seen from C5

SMILES: NC[C@H](O)Cl

Atoms in the order of the SMILES: N11, C5, C10, O8, Cl4


atom,x (Å),y (Å),z (Å)
H1,-2.029,2.606,-2.826
C2,-1.094,2.503,-2.277
H3,0.592,-0.928,2.140
H4,3.200,-1.135,0.465
H5,1.653,-0.852,-1.439
H6,-0.073,1.116,1.271
H7,1.787,2.386,2.149
C8,0.643,0.903,-0.746
P9,-0.884,0.740,-1.797
H10,-2.303,-4.001,1.424
H11,2.347,2.821,0.554
H12,-0.045,2.626,0.381
C13,-1.562,-3.308,1.052
H14,-0.088,-2.334,-1.839
H15,-3.185,0.687,-1.101
C16,2.520,-0.293,0.408
H17,1.334,1.451,-1.399
H18,-1.121,3.180,-1.422
H19,-1.106,-2.499,2.987
C20,0.350,-1.496,0.085
C21,0.061,-1.568,1.448
H22,-0.284,2.801,-2.941
C23,-1.261,-3.266,-0.305
H24,-2.206,1.424,0.177
C25,-2.240,0.623,-0.562
C26,2.781,0.812,1.110
C27,1.881,2.013,1.128
C28,0.504,1.698,0.549
H29,-2.206,-0.339,-0.053
H30,3.688,0.859,1.700
C31,-0.891,-2.461,1.928
H32,-1.766,-3.930,-0.993
C33,-0.311,-2.370,-0.782
C34,1.313,-0.465,-0.474

Bonds of each atom but hydrogen, with their lengths:
C2: H1 1.089, P9 1.839, H18 1.091, H22 1.089
C8: P9 1.861, H17 1.097, C28 1.526, C34 1.547
P9: C2 1.839, C8 1.861, C25 1.838
C13: H10 1.081, C23 1.391, C31 1.391
C16: H4 1.084, C26 1.335, C34 1.505
C20: C21 1.395, C33 1.397, C34 1.518
C21: H3 1.082, C20 1.395, C31 1.391
C23: C13 1.391, H32 1.081, C33 1.390
C25: P9 1.838, H15 1.090, H24 1.090, H29 1.089
C26: C16 1.335, C27 1.501, H30 1.083
C27: H7 1.091, H11 1.095, C26 1.501, C28 1.527
C28: H6 1.092, C8 1.526, H12 1.091, C27 1.527
C31: C13 1.391, H19 1.081, C21 1.391
C33: H14 1.081, C20 1.397, C23 1.390
C34: H5 1.094, C8 1.547, C16 1.505, C20 1.518

Double bond: C16=C26
Aromatic bonds: C13:C23, C13:C31, C20:C21, C20:C33, C21:C31, C23:C33

SMILES: CP(C)[C@H]1CCC=C[C@H]1c1ccccc1

Atoms in the order of the SMILES: C2, P9, C25, C8, C28, C27, C26, C16, C34, C20, C33, C23, C13, C31, C21


atom,x (Å),y (Å),z (Å)
H1,2.121,2.127,-0.938
H2,1.026,-0.981,-2.387
C3,1.690,-0.265,-1.906
H4,2.598,-0.794,-1.578
H5,2.768,0.949,0.223
C6,-1.428,0.916,0.429
H7,0.123,-1.450,-0.373
C8,1.845,1.382,-0.192
C9,0.567,-0.619,0.174
H10,-0.476,-1.736,2.490
H11,1.317,1.888,0.615
H12,0.022,0.512,1.929
H13,-2.362,1.000,0.994
H14,-0.987,1.910,0.388
N15,0.996,0.373,-0.800
C16,-1.197,-1.198,1.871
H17,-1.730,1.299,-1.745
H18,-1.942,-0.759,2.546
H19,1.419,-1.023,0.743
H20,-2.121,-1.718,0.234
O21,-1.792,-2.160,1.030
H22,1.980,0.488,-2.638
C23,-1.788,0.515,-0.975
O24,-2.171,-0.597,-1.276
C25,-0.477,-0.064,1.144

Bonds of each atom but hydrogen, with their lengths:
C3: H2 1.089, H4 1.101, N15 1.453, H22 1.089
C6: H13 1.095, H14 1.088, C23 1.504, C25 1.541
C8: H1 1.090, H5 1.101, H11 1.089, N15 1.452
C9: H7 1.089, N15 1.455, H19 1.101, C25 1.529
N15: C3 1.453, C8 1.452, C9 1.455
C16: H10 1.092, H18 1.097, O21 1.410, C25 1.527
O21: C16 1.410, H20 0.968
C23: C6 1.504, H17 1.100, O24 1.214
O24: C23 1.214
C25: C6 1.541, C9 1.529, H12 1.094, C16 1.527

Double bond: C23=O24

C25 [C@H]: H12, C16, C6 anticlockwise seen from C9

SMILES: CN(C)C[C@H](CO)CC=O

Atoms in the order of the SMILES: C3, N15, C8, C9, C25, C16, O21, C6, C23, O24


atom,x (Å),y (Å),z (Å)
H1,0.108,-3.471,0.299
H2,1.533,-3.711,-0.717
C3,0.414,-0.821,0.733
H4,1.606,-2.813,2.224
O5,-3.604,1.848,-2.534
C6,-0.543,2.014,0.322
C7,0.869,0.465,1.353
C8,0.802,-2.974,-0.382
H9,3.015,-0.329,-0.220
H10,-0.220,-0.565,-0.118
C11,-2.482,3.044,-0.836
C12,-1.765,2.875,0.489
C13,2.281,-2.330,1.513
C14,2.460,-1.140,-0.687
O15,0.086,1.899,-0.697
H16,-2.411,2.427,1.240
H17,-1.436,3.843,0.868
H18,0.239,-2.634,-1.252
H19,-0.249,-1.285,1.472
H20,-1.821,3.470,-1.589
H21,-3.337,3.713,-0.742
O22,-2.832,0.663,-0.798
O23,1.922,0.750,1.819
C24,-2.973,1.721,-1.354
H25,1.912,-0.734,-1.538
C26,1.507,-1.805,0.306
H27,2.808,-1.529,2.026
H28,3.176,-1.873,-1.060
H29,-3.875,0.959,-2.799
H30,3.012,-3.073,1.191
O31,-0.205,1.394,1.470

Bonds of each atom but hydrogen, with their lengths:
C3: C7 1.498, H10 1.092, H19 1.096, C26 1.531
O5: C24 1.344, H29 0.966
C6: C12 1.504, O15 1.203, O31 1.348
C7: C3 1.498, O23 1.186, O31 1.425
C8: H1 1.092, H2 1.091, H18 1.091, C26 1.529
C11: C12 1.516, H20 1.089, H21 1.090, C24 1.503
C12: C6 1.504, C11 1.516, H16 1.087, H17 1.090
C13: H4 1.093, C26 1.527, H27 1.087, H30 1.091
C14: H9 1.088, H25 1.091, C26 1.529, H28 1.090
O15: C6 1.203
O22: C24 1.203
O23: C7 1.186
C24: O5 1.344, C11 1.503, O22 1.203
C26: C3 1.531, C8 1.529, C13 1.527, C14 1.529
O31: C6 1.348, C7 1.425

Double bonds: C6=O15, C7=O23, O22=C24

SMILES: CC(C)(C)CC(=O)OC(=O)CCC(=O)O

Atoms in the order of the SMILES: C13, C26, C14, C8, C3, C7, O23, O31, C6, O15, C12, C11, C24, O22, O5


atom,x (Å),y (Å),z (Å)
H1,1.760,1.100,0.296
C2,0.138,-0.247,0.378
C3,1.299,0.262,0.803
N4,-1.635,-0.012,-1.349
H5,1.812,-0.144,1.661
H6,-0.327,-1.082,0.880
Cl7,-2.459,-1.355,-0.620
C8,-0.534,0.318,-0.779
H9,-0.053,1.162,-1.269

Bonds of each atom but hydrogen, with their lengths:
C2: C3 1.337, H6 1.080, C8 1.452
C3: H1 1.083, C2 1.337, H5 1.079
N4: Cl7 1.736, C8 1.283
Cl7: N4 1.736
C8: C2 1.452, N4 1.283, H9 1.088

Double bonds: C2=C3, N4=C8

C8=N4 Z: C2 and Cl7 on the same side

SMILES: C=C/C=N\Cl

Atoms in the order of the SMILES: C3, C2, C8, N4, Cl7